# Geometry (computed, gas phase, Å, at the energy minimum)

13
C4H6N2O
H -0.1146 1.6281 -0.1732
C 1.4859 0.6353 -1.2443
N -2.0778 -1.4462 1.3434
O -0.2957 -1.4247 -0.6658
H -1.4176 0.4024 1.8903
N -2.7106 -2.3757 1.4078
C 0.5316 0.7527 -0.0712
H 2.1122 1.5226 -1.3133
H 2.1264 -0.2365 -1.1352
C -0.3567 -0.4639 0.0803
H 0.9384 0.5223 -2.1770
H 1.0742 0.8877 0.8678
C -1.2956 -0.4041 1.1904

Structure: CCC(=O)C=[N+]=[N-]

18
C5H9N3O
H -2.2502 0.1858 -0.5712
C 1.3255 0.7660 1.4118
N 1.8861 1.6048 2.2513
N 2.3627 2.3784 2.9161
H 0.3366 -2.2430 -1.5176
C -1.6231 -0.2040 0.2441
H -0.1592 0.8912 -1.6159
C 0.4148 0.3085 -0.8819
H -1.1828 -1.4992 -2.0598
N -0.3626 -0.7380 -0.2484
O 1.2498 2.4497 -0.2250
C -0.6101 -1.8261 -1.1793
H 1.1245 -0.2328 1.7520
H -2.1735 -0.9874 0.7617
H -1.4347 0.6058 0.9473
H 1.2556 -0.1484 -1.4090
H -1.1741 -2.6104 -0.6779
C 1.0147 1.2990 0.1018

Structure: CN(C)CC(=O)C=[N+]=[N-]

16
C5H6N2O3
C 0.1152 0.1842 0.8913
C -1.3459 -0.7238 -1.5076
C 1.2350 2.0759 1.6666
H -1.9708 -0.0914 -0.9038
O 0.5470 -2.0696 -1.8371
H -0.4086 -1.8527 0.9608
O -0.9367 0.7581 1.0341
C 0.2616 -1.2225 0.3746
O 1.3020 0.7317 1.1706
N -1.9449 -1.1165 -3.8385
H 1.2811 -1.5764 0.4801
H 0.6712 2.1041 2.5948
C -0.1291 -1.3835 -1.0920
H 2.2631 2.3747 1.8300
H 0.7555 2.7219 0.9366
N -1.6956 -0.9142 -2.7604

Structure: COC(=O)CC(=O)C=[N+]=[N-]

14
C5H5N3O
C 0.8964 0.1191 -0.4283
C -0.2606 -0.7679 -0.0025
H 2.3230 1.4640 0.4898
N -0.3904 2.8077 1.3272
N -3.0661 -2.4856 -0.2684
H 1.5443 0.3379 1.6081
H 1.7050 -0.5408 -0.7467
C -1.2721 -1.0062 -1.0049
C 1.3841 0.9737 0.7395
O -0.3015 -1.2585 1.1133
C 0.4025 2.0010 1.0890
H 0.6194 0.7390 -1.2798
H -1.3248 -0.5830 -1.9908
N -2.2592 -1.8005 -0.6455

Structure: N#CCCC(=O)C=[N+]=[N-]